Computed conformers (gas phase, atoms numbered as in the SMILES, hydrogens last, machine-learned potential, ±0.004 eV):

CC(=O)Nc1nccn1C(=O)O[C@@H]1CCN1:

conformer	shape	ΔE (eV)
1	C1-C2-N4-C5 -1°; C2-N4-C5-N6 -2°; C8-N9-C10-O11 -179°; N9-C10-O12-C13 -179°; C10-O12-C13-C14 -81°; hydrogen bond N4-H···O11 1.97 Å	0.000
2	C1-C2-N4-C5 1°; C2-N4-C5-N6 -6°; C8-N9-C10-O11 1°; N9-C10-O12-C13 180°; C10-O12-C13-C14 169°	0.034
3	C1-C2-N4-C5 0°; C2-N4-C5-N6 -1°; C8-N9-C10-O11 0°; N9-C10-O12-C13 -179°; C10-O12-C13-C14 -82°	0.061
4	C1-C2-N4-C5 164°; C2-N4-C5-N6 -125°; C8-N9-C10-O11 28°; N9-C10-O12-C13 -174°; C10-O12-C13-C14 177°	0.088

CC(=O)Nc1ncnc(NC(=O)c2nnns2)n1:

conformer	shape	ΔE (eV)
1	C1-C2-N4-C5 0°; C2-N4-C5-N6 180°; N8-C9-N10-C11 180°; C9-N10-C11-O12 0°; N10-C11-C13-N14 0°	0.000
2	C1-C2-N4-C5 0°; C2-N4-C5-N6 0°; N8-C9-N10-C11 -180°; C9-N10-C11-O12 0°; N10-C11-C13-N14 0°	0.056
3	C1-C2-N4-C5 0°; C2-N4-C5-N6 -180°; N8-C9-N10-C11 0°; C9-N10-C11-O12 0°; N10-C11-C13-N14 0°	0.091
4	C1-C2-N4-C5 0°; C2-N4-C5-N6 0°; N8-C9-N10-C11 0°; C9-N10-C11-O12 0°; N10-C11-C13-N14 0°	0.092
5	C1-C2-N4-C5 178°; C2-N4-C5-N6 -2°; N8-C9-N10-C11 180°; C9-N10-C11-O12 0°; N10-C11-C13-N14 0°	0.216

CC(=O)Nc1ncnc2c1[C@@H]([N+](=O)[O-])C2:

conformer	shape	ΔE (eV)
1	C1-C2-N4-C5 -176°; C2-N4-C5-N6 -171°; C10-C11-N12-O13 7°	0.000
2	C1-C2-N4-C5 -4°; C2-N4-C5-N6 -5°; C10-C11-N12-O13 131°	0.195

CC(=O)Nc1ncnc2ccccc12:

conformer	shape	ΔE (eV)
1	C1-C2-N4-C5 1°; C2-N4-C5-N6 -1°	0.000
2	C1-C2-N4-C5 164°; C2-N4-C5-N6 -129°	0.057
3	C1-C2-N4-C5 7°; C2-N4-C5-N6 122°	0.166
4	C1-C2-N4-C5 -179°; C2-N4-C5-N6 -1°	0.244

CC(=O)Nc1ncnc2nnccc12:

conformer	shape	ΔE (eV)
1	C1-C2-N4-C5 1°; C2-N4-C5-N6 0°	0.000
2	C1-C2-N4-C5 167°; C2-N4-C5-N6 -135°	0.005
3	C1-C2-N4-C5 5°; C2-N4-C5-N6 126°	0.181

CC(=O)Nc1ncncn1:

conformer	shape	ΔE (eV)
1	C1-C2-N4-C5 0°; C2-N4-C5-N6 180°	0.000
2	C1-C2-N4-C5 179°; C2-N4-C5-N6 1°	0.167